Isomers, calculated (isolated molecules, 298.15 K):

C12H19N5O2 (±1.2 kJ/mol)

isomer: relative enthalpy (kJ/mol)
CC(=O)[C@@H]1C[C@H]1[C@H](CCO)n1nc2c(n1)NCNC2: 0
CC(=O)[C@@H]1C[C@@H]1[C@@H](CCO)n1nc2c(n1)NCNC2: 1
CC(=O)[C@@H]1C[C@H]1[C@@H](CCO)n1nc2c(n1)NCNC2: 2
CC(=O)[C@@H]1C[C@@H]1[C@H](CCO)n1nc2c(n1)NCNC2: 5

C14H27N (±1 kJ/mol)

CC(C)[C@@H]1CCCN[C@H]2CCCCC[C@@H]21: 0
CC(C)[C@@H]1CCCN[C@@H]2CCCCC[C@@H]21: 9
CC(C)[C@@H]1CCCN[C@@H]2CCCCC[C@H]21: 12
CC(C)[C@@H]1CCCN[C@H]2CCCCC[C@H]21: 20

C6H8ClFS (±0.8 kJ/mol)

C=C[C@@H](CCl)S/C=C\F: 0
C=C[C@@H](CCl)S/C=C/F: 1

C16H21N3OS2 (±1.3 kJ/mol)

C[C@@H](c1ccc2c(c1)CCN2)[C@@H]1N[C@H]2SCC[C@@]2(C(N)=O)S1: 0
C[C@@H](c1ccc2c(c1)CCN2)[C@@H]1N[C@@H]2SCC[C@]2(C(N)=O)S1: 6
C[C@@H](c1ccc2c(c1)CCN2)[C@@H]1N[C@@H]2SCC[C@@]2(C(N)=O)S1: 44
C[C@@H](c1ccc2c(c1)CCN2)[C@@H]1N[C@H]2SCC[C@]2(C(N)=O)S1: 52

C11H16O (±0.9 kJ/mol)

C#CCC(=C)CO/C=C/C(C)C: 0
C#CCC(=C)CO/C=C\C(C)C: 5

C13H13NO (±3 kJ/mol)

C=CC[C@@H](O)/C=C/c1ccc(C#N)cc1: 0
C=CC/C=C/[C@@H](O)c1ccc(C#N)cc1: 16
C=CO[C@@H](C)/C=C/c1ccc(C#N)cc1: 19
N#Cc1ccc(/C=C/[C@@H](O)C2CC2)cc1: 29
N#Cc1ccc([C@@H](O)/C=C/C2CC2)cc1: 39
C=CO[C@@H](/C=C/CC#N)c1ccccc1: 44

C13H15N (±1 kJ/mol)

C=C(C)/C=C/C=N\c1ccc(C)cc1: 0
C=C(C)/C=C\C=N\c1ccc(C)cc1: 9
C=C(C)/C=C\C=N/c1ccc(C)cc1: 19

C12H13N3O4 (±1.2 kJ/mol)

O=[N+]([O-])c1ccc([N+](=O)[O-])c(/C=C/[C@@H]2CCCN2)c1: 0
O=[N+]([O-])c1ccc([N+](=O)[O-])c(/C=C\[C@@H]2CCCN2)c1: 7